# Enthalpies of homolysis, computed (isolated molecules, 298.15 K, some bonds left out, machine-learned potential, ±3 kJ/mol)

## CC(C)C1CNc2nn[nH]c2C1CNc1ccc2snnc2c1

bond: radicals formed, enthalpy of homolysis (kJ/mol)
C-C: CC(C)C1[CH]c2[nH]nnc2NC1 + [CH2]Nc1ccc2snnc2c1, 282
C-N: [CH2]C1c2[nH]nnc2NCC1C(C)C + [NH]c1ccc2snnc2c1, 320
C-H: CC(C)C1CNc2nn[nH]c2[C]1CNc1ccc2snnc2c1 + hydrogen atom ([H]), 351
N-H: CC(C)C1CNC2=C([N]N=N2)C1CNc1ccc2snnc2c1 + hydrogen atom ([H]), 361
C-C: methyl radical ([CH3]) + C[CH]C1CNc2nn[nH]c2C1CNc1ccc2snnc2c1, 363
C-C: isopropyl radical (C[CH]C) + [CH]1CNc2nn[nH]c2C1CNc1ccc2snnc2c1, 366
N-H: CC(C)C1C[N]c2nn[nH]c2C1CNc1ccc2snnc2c1 + hydrogen atom ([H]), 368
N-H: CC(C)C1CNc2nn[nH]c2C1C[N]c1ccc2snnc2c1 + hydrogen atom ([H]), 372
C-H: CC(C)C1CNc2nn[nH]c2C1[CH]Nc1ccc2snnc2c1 + hydrogen atom ([H]), 384
C-H: CC(C)C1[CH]Nc2nn[nH]c2C1CNc1ccc2snnc2c1 + hydrogen atom ([H]), 387
C-H: C[C](C)C1CNc2nn[nH]c2C1CNc1ccc2snnc2c1 + hydrogen atom ([H]), 408
C-H: CC(C)[C]1CNc2nn[nH]c2C1CNc1ccc2snnc2c1 + hydrogen atom ([H]), 415
C-N: CC(C)C1CNc2nn[nH]c2C1C[NH] + [c]1ccc2snnc2c1, 424
C-H: CC(C)C1CNc2nn[nH]c2C1CNc1c[c]c2snnc2c1 + hydrogen atom ([H]), 475
C-H: CC(C)C1CNc2nn[nH]c2C1CNc1[c]cc2snnc2c1 + hydrogen atom ([H]), 475
C-H: CC(C)C1CNc2nn[nH]c2C1CNc1[c]c2nnsc2cc1 + hydrogen atom ([H]), 480

## CC(C)C1COC(CSC2CCCCCC2)C1

C-S: CC(C)C1COC(C[S])C1 + [CH]1CCCCCC1, 294
C-S: [CH2]C1CC(C(C)C)CO1 + [S]C1CCCCCC1, 313
C-C: CC(C)C1C[CH]OC1 + [CH2]SC1CCCCCC1, 324
C-C: isopropyl radical (C[CH]C) + [CH]1COC(CSC2CCCCCC2)C1, 358
C-C: methyl radical ([CH3]) + C[CH]C1COC(CSC2CCCCCC2)C1, 366
C-H: CC(C)C1COC(CS[C]2CCCCCC2)C1 + hydrogen atom ([H]), 376
C-H: CC(C)C1CO[C](CSC2CCCCCC2)C1 + hydrogen atom ([H]), 379
C-H: CC(C)C1[CH]OC(CSC2CCCCCC2)C1 + hydrogen atom ([H]), 392
C-H: CC(C)C1COC([CH]SC2CCCCCC2)C1 + hydrogen atom ([H]), 393
C-H: CC(C)C1COC(CSC2[CH]CCCCC2)C1 + hydrogen atom ([H]), 400
C-H: CC(C)C1COC(CSC2C[CH]CCCC2)C1 + hydrogen atom ([H]), 401
C-H: CC(C)C1COC(CSC2CC[CH]CCC2)C1 + hydrogen atom ([H]), 402
C-H: C[C](C)C1COC(CSC2CCCCCC2)C1 + hydrogen atom ([H]), 403
C-H: CC(C)[C]1COC(CSC2CCCCCC2)C1 + hydrogen atom ([H]), 404
C-H: CC(C)C1[CH]C(CSC2CCCCCC2)OC1 + hydrogen atom ([H]), 408
C-H: [CH2]C(C)C1COC(CSC2CCCCCC2)C1 + hydrogen atom ([H]), 424

## CC(C)C1CSCC1F

C-C: isopropyl radical (C[CH]C) + FC1[CH]CSC1, 366
C-C: methyl radical ([CH3]) + C[CH]C1CSCC1F, 368
C-H: CC(C)C1CS[CH]C1F + hydrogen atom ([H]), 375
C-H: CC(C)C1[CH]SCC1F + hydrogen atom ([H]), 385
C-H: C[C](C)C1CSCC1F + hydrogen atom ([H]), 407
C-H: CC(C)[C]1CSCC1F + hydrogen atom ([H]), 408
C-H: CC(C)C1CSC[C]1F + hydrogen atom ([H]), 419
C-H: [CH2]C(C)C1CSCC1F + hydrogen atom ([H]), 426
C-F: CC(C)C1[CH]CSC1 + fluorine atom ([F]), 475